Computed geometry and vibrations (isolated molecules, Å, at the energy minimum)

C=CCC[C@@](N)(C#N)C=O, C7H10N2O:

20
C7H10N2O
C -0.4808 -0.8191 -1.5432
H 2.1003 1.5136 0.2428
H -1.6662 -0.0235 0.6167
C 0.0561 1.8664 0.6901
C 1.1517 -0.3891 0.2484
H -1.8729 -1.6614 0.7691
H 1.3027 -0.5759 1.3123
C -0.1341 -1.1438 -0.1365
O -0.4878 -3.4568 0.4358
C -0.8936 2.5802 0.0861
H -1.6366 3.1221 0.6535
C 0.1817 -2.6454 -0.1414
H 0.0766 1.8133 1.7734
N -1.2047 -0.9020 0.8013
H -0.9450 2.6425 -0.9933
H 1.0133 1.2760 -1.1142
C 1.1244 1.1129 -0.0407
H 1.9907 -0.8278 -0.2971
N -0.7491 -0.5553 -2.6378
H 1.0733 -2.9267 -0.7254

Harmonic vibrations (cm^-1): 41, 92, 99, 140, 147, 177, 254, 273, 293, 336, 383, 407, 455, 496, 552, 637, 655, 774, 838, 857, 908, 947, 953, 971, 982, 1025, 1060, 1079, 1178, 1218, 1256, 1284, 1322, 1333, 1373, 1393, 1411, 1462, 1475, 1492, 1633, 1692, 1796, 2267, 2966, 3033, 3041, 3081, 3100, 3141, 3153, 3236, 3513, 3616
Zero-point energy: 101.9 kcal/mol
Entropy at 298.15 K (vibrations below 60 cm^-1 counted as 60): 427.6 J/(mol K)
Rotational constants (GHz): 2.082, 0.917, 0.825

CC(=O)CC=C=CC(N)=O, C7H9NO2:

19
C7H9NO2
C -1.2089 -0.3459 1.2063
C 2.1461 1.9694 -1.1879
C 0.4189 1.4085 0.6259
H 2.9087 1.9663 -0.4089
H -1.0172 -3.0317 -1.4838
H 0.4671 2.4803 0.8213
O 0.5106 0.2662 -1.4794
C 0.9721 1.1301 -0.7671
H -1.5819 -1.9443 2.5103
C -1.4063 -1.6065 1.4986
H -0.6968 -1.3965 -0.9941
H 1.1107 0.9321 1.3250
H 2.5581 1.5971 -2.1199
N -1.0848 -2.3059 -0.7948
H 1.8216 3.0028 -1.3153
O -1.7254 -3.8243 0.7637
C -1.4188 -2.6848 0.4607
C -0.9711 0.8766 0.8115
H -1.8028 1.5104 0.5280

Harmonic vibrations (cm^-1): 42, 62, 81, 104, 125, 148, 205, 297, 356, 391, 418, 465, 498, 553, 593, 604, 642, 690, 796, 836, 857, 893, 903, 968, 998, 1075, 1116, 1133, 1195, 1216, 1280, 1347, 1382, 1400, 1434, 1461, 1473, 1486, 1644, 1752, 1774, 2018, 3042, 3046, 3094, 3114, 3162, 3168, 3196, 3540, 3709
Zero-point energy: 94.0 kcal/mol
Entropy at 298.15 K (vibrations below 60 cm^-1 counted as 60): 435.8 J/(mol K)
Rotational constants (GHz): 2.864, 0.674, 0.576

C=C[C@@H](S/C=C/C1CCC1)C(=O)OC, C11H16O2S:

30
C11H16O2S
H -2.9742 0.0793 3.7418
H -1.8567 -4.0928 -0.9960
C 1.5920 0.2720 -0.2463
C -2.3007 -1.1172 1.4979
H 2.3373 -0.4915 -0.4518
H 3.2938 2.9851 0.3168
C 2.1691 1.7601 -2.3068
S 0.3413 -1.6302 1.2180
C -1.3826 -2.0580 0.7549
O -2.5868 -0.0056 1.1275
O -2.7397 -1.6614 2.6382
H -1.5783 -1.0380 -1.1791
C -3.5506 -0.7896 3.4357
C 3.2257 2.2943 -0.5205
H -1.9735 -3.0483 -2.5159
C 3.1867 2.8650 -1.9537
H 2.7219 3.8495 -1.9730
H 2.6728 0.8628 -2.6678
H -0.2647 0.6752 0.6880
H 4.1171 2.8999 -2.5149
C 1.8526 1.6269 -0.7944
H 4.0017 1.5346 -0.4220
H 1.0461 2.3090 -0.5207
H -3.8474 -1.3770 4.2961
H -1.5104 -3.0659 1.1453
H -4.4191 -0.4624 2.8708
C 0.5132 -0.0488 0.4741
C -1.6063 -2.0174 -0.7196
H 1.3450 2.0003 -2.9746
C -1.8253 -3.1102 -1.4480

Harmonic vibrations (cm^-1): 21, 33, 48, 58, 77, 99, 110, 131, 158, 180, 202, 212, 247, 279, 317, 332, 382, 412, 444, 474, 614, 636, 688, 759, 779, 783, 817, 834, 857, 914, 926, 939, 941, 950, 967, 988, 991, 1015, 1040, 1046, 1108, 1167, 1178, 1186, 1189, 1204, 1223, 1227, 1240, 1257, 1258, 1263, 1283, 1284, 1317, 1320, 1358, 1371, 1463, 1479, 1482, 1492, 1497, 1508, 1517, 1662, 1689, 1783, 3055, 3056, 3064, 3067, 3069, 3105, 3116, 3120, 3133, 3136, 3146, 3150, 3163, 3184, 3186, 3241
Zero-point energy: 156.8 kcal/mol
Entropy at 298.15 K (vibrations below 60 cm^-1 counted as 60): 539.6 J/(mol K)
Rotational constants (GHz): 1.035, 0.264, 0.242

O=C(O)N1CC[C@@H](O)CC1=O, C6H9NO4:

20
C6H9NO4
C 0.1322 -0.6057 -1.2255
H 0.3540 -1.6523 -1.0292
N 1.0150 0.2190 -0.3785
C 0.6121 0.7788 0.8025
H -1.6047 0.6643 -1.3513
H 2.7225 1.2814 0.7016
O 2.6817 -0.3195 -1.8396
C -0.8420 0.6864 1.1992
H -0.8557 0.5704 2.2824
H -1.9204 -1.0630 -1.5238
O 1.3773 1.3981 1.5408
H -1.2766 1.6655 0.9846
C 2.3768 0.2525 -0.8312
H -2.7067 -0.2342 0.6768
C -1.3339 -0.3251 -0.9793
C -1.6403 -0.3941 0.4993
O 3.2171 0.9359 -0.0852
H 0.4007 -0.3985 -2.2556
O -1.2577 -1.6902 0.9380
H -1.4512 -1.7695 1.8740

Harmonic vibrations (cm^-1): 65, 80, 115, 200, 261, 293, 297, 364, 380, 430, 483, 523, 580, 604, 614, 734, 756, 792, 869, 895, 910, 932, 995, 1020, 1059, 1097, 1134, 1185, 1197, 1219, 1248, 1267, 1308, 1352, 1366, 1395, 1402, 1437, 1456, 1469, 1490, 1524, 1538, 1695, 1851, 3034, 3053, 3061, 3093, 3109, 3118, 3155, 3214, 3845
Zero-point energy: 100.9 kcal/mol
Entropy at 298.15 K (vibrations below 60 cm^-1 counted as 60): 405.1 J/(mol K)
Rotational constants (GHz): 1.931, 0.902, 0.695

CN(C)[C@@H]1CC[C@@H]2CCCN(C(=O)CC3(C)CCCCC3)[C@H]21, C19H34N2O:

56
C19H34N2O
N -0.0232 2.2780 0.8974
H -0.2473 4.2839 0.1720
C -2.8235 -1.3449 1.3312
H 3.5602 1.7478 -1.8586
C -1.3608 -1.7811 1.3631
C -0.8325 3.3968 0.4553
H 0.5001 -1.2025 0.4001
H 2.0325 0.6324 -4.3487
H -0.8730 -0.5367 3.0644
H 1.2972 -1.5794 2.4105
C -0.8312 -1.5966 2.7960
H 2.8787 2.6569 0.2278
C 0.6462 -3.6206 2.6176
H -1.5915 -3.4149 -0.0246
C -1.0208 -0.7355 -0.9810
H 0.2423 -0.9777 -3.7273
C -1.2521 -3.2685 0.9983
H -0.3506 0.0731 -5.0073
H 1.2047 1.6898 2.4761
H 1.6636 -3.9982 2.7337
H -3.2596 -1.5109 0.3478
H -2.0287 -0.1993 -3.1771
C 0.1515 -3.8352 1.1908
O -1.6447 -1.6335 -1.5309
H 1.3430 3.4157 2.0872
H -1.9382 -3.8158 1.6548
H 1.3410 0.8503 0.3410
H -0.0898 2.3572 -1.8531
H -0.0987 2.8003 2.9121
H 1.8806 0.0811 -1.9466
H -1.4946 1.4874 -3.2961
N -0.7775 0.4469 -1.6508
C 2.5469 2.1436 -1.8923
C 0.9072 1.7550 -0.0901
H 0.0137 -4.1959 3.3010
H 0.8455 -3.3636 0.4887
C 0.3004 1.4139 -1.4491
H -1.4942 3.6837 1.2710
C 0.5765 -2.1474 3.0064
H 1.7332 3.6999 -0.5941
C 1.1771 0.9739 -3.7630
H 0.1512 -4.8995 0.9496
H 0.9268 1.9794 -4.1191
H -1.4548 3.1028 -0.3874
H 2.5426 2.9465 -2.6305
H -0.5337 0.1327 0.8973
C 2.0816 2.6695 -0.5127
C -0.0259 0.0538 -3.9659
H 0.8701 -2.0168 4.0497
H -1.5127 -2.1214 3.4739
C -0.5366 -0.8587 0.4465
H -3.4004 -1.9112 2.0640
C 0.6456 2.5683 2.1516
H -2.9135 -0.2841 1.5775
C -1.1815 0.4667 -3.0604
C 1.5317 1.0628 -2.2878

Harmonic vibrations (cm^-1): 14, 29, 51, 63, 68, 90, 101, 108, 134, 161, 187, 216, 236, 240, 250, 258, 263, 288, 293, 312, 348, 361, 365, 389, 396, 419, 431, 436, 456, 462, 466, 499, 529, 542, 554, 586, 609, 622, 702, 743, 780, 794, 844, 850, 853, 863, 879, 890, 892, 908, 933, 936, 938, 951, 959, 987, 990, 1003, 1007, 1033, 1047, 1063, 1070, 1074, 1085, 1090, 1098, 1115, 1122, 1124, 1130, 1146, 1150, 1162, 1178, 1187, 1193, 1219, 1224, 1228, 1244, 1260, 1265, 1278, 1285, 1290, 1299, 1310, 1311, 1317, 1334, 1337, 1341, 1342, 1355, 1364, 1371, 1375, 1380, 1385, 1388, 1390, 1396, 1403, 1405, 1410, 1431, 1444, 1466, 1474, 1481, 1486, 1488, 1488, 1491, 1493, 1495, 1497, 1499, 1502, 1506, 1507, 1510, 1514, 1517, 1518, 1524, 1699, 2953, 2960, 2982, 3001, 3002, 3006, 3012, 3014, 3018, 3021, 3023, 3029, 3036, 3040, 3048, 3050, 3054, 3061, 3064, 3066, 3068, 3070, 3074, 3081, 3089, 3090, 3096, 3103, 3110, 3118, 3119, 3125, 3125, 3158
Zero-point energy: 323.1 kcal/mol
Entropy at 298.15 K (vibrations below 60 cm^-1 counted as 60): 634.4 J/(mol K)
Rotational constants (GHz): 0.384, 0.213, 0.177